Geometry, computed (gas phase, Å, at the energy minimum):

**Cc1ccc(C/C(=N/O)B(O)O)cc1, C9H12BNO3**

Rotational constants (GHz): 1.259, 0.376, 0.342

26
Cc1ccc(C/C(=N/O)B(O)O)cc1
H 3.1051 3.6341 0.2722
C -0.5911 0.3300 -0.6351
C -1.7427 0.1017 1.4802
C -2.8940 -2.0356 2.1549
H -0.7160 1.8752 0.8476
O 3.8261 0.1788 -0.3698
C -1.7003 -1.7370 -0.0478
H 2.9464 -1.5983 -1.7234
H 0.3044 0.6593 -2.5470
C 0.2317 1.1677 -1.5863
H -2.2562 -2.3889 2.9660
H -3.3321 -2.9066 1.6716
C -2.1067 -1.2116 1.1754
H -3.6983 -1.4523 2.6009
H -1.9728 -2.7520 -0.3076
O 3.1190 2.7253 -0.0334
H 3.9726 1.0295 0.0567
C -0.9936 0.8600 0.5917
H -2.0522 0.5332 2.4238
H -0.6345 -1.4077 -1.8832
C -0.9498 -0.9780 -0.9417
H -0.2407 2.1377 -1.7396
C 1.6199 1.3894 -1.0383
O 2.2839 -0.9049 -1.7703
B 2.6502 0.1802 -1.0371
N 1.8215 2.5705 -0.5804

**Cc1ccc(C/C(=N/O)C2CCC2)cc1, C13H17NO**

Rotational constants (GHz): 0.993, 0.369, 0.333

32
Cc1ccc(C/C(=N/O)C2CCC2)cc1
H -1.1951 1.1565 2.0149
H 3.2930 -0.3369 -0.8047
C 0.4406 2.0435 0.1915
C -1.9339 -1.2685 0.7574
H 1.1955 3.3479 -1.3322
H -2.7122 -1.8871 1.2054
N -0.4408 -1.8222 2.6120
C -0.9230 -0.9467 1.8105
H -0.5703 -3.6283 3.0395
C -2.5615 -1.1482 -1.2925
H -1.8718 0.6571 -0.2873
H 0.1510 0.4789 2.9311
H -3.4917 -1.7118 -1.3451
H -3.5255 0.2497 0.2197
O -0.9868 -3.0981 2.3573
H 2.8659 2.6165 -2.9991
C 0.5733 0.8293 0.8594
H 4.1937 2.4708 -1.8536
H 3.7052 1.0761 -2.8079
H -0.3649 2.7152 0.4615
C 2.4945 0.3393 -0.5266
H -2.3265 -0.7514 -2.2769
C 3.3333 1.9503 -2.2764
H -1.4956 -3.0331 -0.5894
C 1.3231 2.4013 -0.8226
C -1.4643 -1.9477 -0.5576
H -0.4700 -1.6005 -0.8365
C -0.3721 0.4409 1.9752
C 2.3642 1.5555 -1.1978
C 1.6145 -0.0199 0.4865
C -2.5707 -0.1574 -0.1068
H 1.7286 -0.9710 0.9913

**Cc1ccc(C/C(=N\O)C2CCC2)cc1, C13H17NO**

Rotational constants (GHz): 1.011, 0.328, 0.283

32
Cc1ccc(C/C(=N\O)C2CCC2)cc1
C 0.6021 1.1628 -0.9986
C 0.2077 -0.0971 -1.7222
C 2.3727 -1.5452 -1.6839
H 0.3053 -2.5105 -3.0546
C 2.0751 -3.0484 -1.8749
H -2.0543 1.3626 -0.5114
C -2.1174 1.5127 4.1510
H 0.3593 2.0283 -1.6109
H -0.1544 -3.3518 -1.5623
C -0.0897 1.2542 0.3413
C -2.1264 1.4293 1.6328
C 0.5792 -2.6917 -2.0178
C -1.4823 1.3498 0.4075
H -2.8587 0.7210 4.2577
C -1.4065 1.4138 2.8307
H -1.8070 0.8668 -3.6890
H 1.7094 1.1532 1.5004
H -3.2062 1.5062 1.6634
H 0.7666 -1.4721 -0.2199
C -0.0217 1.3114 2.7600
O -1.2212 1.0877 -2.9623
C 0.6298 1.2308 1.5302
H 0.5585 1.2935 3.6739
H 1.6824 1.1435 -0.8448
C 0.8778 -1.3610 -1.3021
H 3.1264 -1.2571 -0.9542
H 2.5580 -3.5562 -2.7058
H -2.6406 2.4648 4.2412
H 2.5832 -1.0591 -2.6365
N -0.6560 -0.1725 -2.6608
H 2.2655 -3.6036 -0.9578
H -1.4166 1.4342 4.9797